# Conformers, calculated (isolated molecules, atoms numbered as in the SMILES, hydrogens last, from a machine-learned potential, ±0.4 kJ/mol)

## NN[C@@H]1C[C@H]2NCC[C@H]2CN1

conformer,shape,relative energy (kJ/mol)
1,H12-N1-N2-C3 36°; N1-N2-C3-C4 -165°; N2 on C3 equatorial; N6 on C5 axial; C8 on C9 equatorial,0.0
2,H12-N1-N2-C3 94°; N1-N2-C3-C4 71°; N2 on C3 equatorial; N6 on C5 axial; C8 on C9 equatorial,3.3
3,H12-N1-N2-C3 160°; N1-N2-C3-C4 179°,10.3
4,H12-N1-N2-C3 -31°; N1-N2-C3-C4 -75°,11.0
5,H12-N1-N2-C3 82°; N1-N2-C3-C4 -176°,12.6

## NN[C@@H]1CC[C@@H](B(O)O)CS1

conformer,shape,relative energy (kJ/mol)
1,H12-N1-N2-C3 -87°; N1-N2-C3-C4 65°; C5-C6-B7-O8 98°; C6-B7-O8-H21 -178°; C6-B7-O9-H22 -3°; N2 on C3 equatorial; B7 on C6 equatorial,0.0
2,H12-N1-N2-C3 -85°; N1-N2-C3-C4 -69°; C5-C6-B7-O8 23°; C6-B7-O8-H21 178°; C6-B7-O9-H22 3°; N2 on C3 equatorial; B7 on C6 equatorial,12.1
3,H12-N1-N2-C3 -86°; N1-N2-C3-C4 -165°; C5-C6-B7-O8 -15°; C6-B7-O8-H21 -178°; C6-B7-O9-H22 178°; N2 on C3 equatorial; B7 on C6 equatorial,14.7
4,H12-N1-N2-C3 34°; N1-N2-C3-C4 -171°; C5-C6-B7-O8 106°; C6-B7-O8-H21 -178°; C6-B7-O9-H22 -3°,16.4
5,H12-N1-N2-C3 93°; N1-N2-C3-C4 -63°; C5-C6-B7-O8 12°; C6-B7-O8-H21 -1°; C6-B7-O9-H22 2°; N2 on C3 equatorial; B7 on C6 equatorial,20.5

## NN[C@@H]1CC[C@H](B(O)O)CS1

conformer,shape,relative energy (kJ/mol)
1,H12-N1-N2-C3 -33°; N1-N2-C3-C4 178°; C5-C6-B7-O8 20°; C6-B7-O8-H21 178°; C6-B7-O9-H22 2°; N2 on C3 axial; B7 on C6 equatorial,0.0
2,H12-N1-N2-C3 -32°; N1-N2-C3-C4 -73°; C5-C6-B7-O8 -175°; C6-B7-O8-H21 180°; C6-B7-O9-H22 -2°; N2 on C3 axial; B7 on C6 equatorial,3.8
3,H12-N1-N2-C3 154°; N1-N2-C3-C4 -70°; C5-C6-B7-O8 -172°; C6-B7-O8-H21 -179°; C6-B7-O9-H22 -2°; N2 on C3 axial; B7 on C6 equatorial,4.0
4,H12-N1-N2-C3 159°; N1-N2-C3-C4 -171°; C5-C6-B7-O8 15°; C6-B7-O8-H21 177°; C6-B7-O9-H22 -180°; N2 on C3 equatorial; B7 on C6 axial,14.0
5,H12-N1-N2-C3 82°; N1-N2-C3-C4 75°; C5-C6-B7-O8 -136°; C6-B7-O8-H21 -179°; C6-B7-O9-H22 178°; N2 on C3 axial; B7 on C6 equatorial,22.4